Conformers (calculated, gas phase, atoms numbered as in the SMILES, hydrogens last, machine-learned potential, ±0.4 kJ/mol)

CC(=O)N/C(C)=C/CN:

| conformer | shape | ΔE (kJ/mol) |
| --- | --- | --- |
| 1 | C1-C2-N4-C5 -178°; C2-N4-C5-C6 179°; C5-C7-C8-N9 -116°; C7-C8-N9-H20 55° | 0.00 |
| 2 | C1-C2-N4-C5 178°; C2-N4-C5-C6 -179°; C5-C7-C8-N9 71°; C7-C8-N9-H20 52° | 0.91 |
| 3 | C1-C2-N4-C5 176°; C2-N4-C5-C6 31°; C5-C7-C8-N9 114°; C7-C8-N9-H20 177° | 1.59 |
| 4 | C1-C2-N4-C5 176°; C2-N4-C5-C6 9°; C5-C7-C8-N9 105°; C7-C8-N9-H20 62° | 3.35 |

CC(=O)N/C(C)=C\CN:

| conformer | shape | ΔE (kJ/mol) |
| --- | --- | --- |
| 1 | C1-C2-N4-C5 179°; C2-N4-C5-C6 -23°; C5-C7-C8-N9 55°; C7-C8-N9-H20 61°; hydrogen bond N4-H···N9 2.04 Å | 0.00 |
| 2 | C1-C2-N4-C5 -169°; C2-N4-C5-C6 121°; C5-C7-C8-N9 114°; C7-C8-N9-H20 -70°; hydrogen bond N9-H···O3 2.26 Å | 12.09 |
| 3 | C1-C2-N4-C5 173°; C2-N4-C5-C6 -119°; C5-C7-C8-N9 -109°; C7-C8-N9-H20 -57°; hydrogen bond N9-H···O3 2.21 Å | 12.18 |
| 4 | C1-C2-N4-C5 -171°; C2-N4-C5-C6 124°; C5-C7-C8-N9 -143°; C7-C8-N9-H20 -174° | 16.90 |
| 5 | C1-C2-N4-C5 178°; C2-N4-C5-C6 0°; C5-C7-C8-N9 107°; C7-C8-N9-H20 -51° | 19.10 |

CC(=O)N/C(C)=C/[N+](=O)[O-]:

| conformer | shape | ΔE (kJ/mol) |
| --- | --- | --- |
| 1 | C1-C2-N4-C5 177°; C2-N4-C5-C6 -177°; C5-C7-N8-O9 -168° | 0.00 |
| 2 | C1-C2-N4-C5 179°; C2-N4-C5-C6 6°; C5-C7-N8-O9 174° | 9.79 |
| 3 | C1-C2-N4-C5 176°; C2-N4-C5-C6 8°; C5-C7-N8-O9 169° | 10.00 |
| 4 | C1-C2-N4-C5 -8°; C2-N4-C5-C6 158°; C5-C7-N8-O9 169° | 13.91 |
| 5 | C1-C2-N4-C5 -3°; C2-N4-C5-C6 43°; C5-C7-N8-O9 165° | 20.94 |

CC(=O)N/C(C)=C/[Si](C)(C)C:

| conformer | shape | ΔE (kJ/mol) |
| --- | --- | --- |
| 1 | C1-C2-N4-C5 -177°; C2-N4-C5-C6 -2°; C5-C7-Si8-C9 -62° | 0.00 |
| 2 | C1-C2-N4-C5 -177°; C2-N4-C5-C6 178°; C5-C7-Si8-C9 -61° | 0.63 |

CC(=O)N/C(C)=C\[Si](C)(C)C:

| conformer | shape | ΔE (kJ/mol) |
| --- | --- | --- |
| 1 | C1-C2-N4-C5 177°; C2-N4-C5-C6 3°; C5-C7-Si8-C9 -179° | 0.00 |
| 2 | C1-C2-N4-C5 -168°; C2-N4-C5-C6 130°; C5-C7-Si8-C9 106° | 3.51 |
| 3 | C1-C2-N4-C5 -3°; C2-N4-C5-C6 42°; C5-C7-Si8-C9 -63° | 11.26 |
| 4 | C1-C2-N4-C5 2°; C2-N4-C5-C6 -39°; C5-C7-Si8-C9 32° | 12.77 |
| 5 | C1-C2-N4-C5 0°; C2-N4-C5-C6 -1°; C5-C7-Si8-C9 180° | 13.83 |

CC(=O)N/C(C)=C/c1cccs1:

| conformer | shape | ΔE (kJ/mol) |
| --- | --- | --- |
| 1 | C1-C2-N4-C5 -176°; C2-N4-C5-C6 177°; C5-C7-C8-C9 -38° | 0.00 |
| 2 | C1-C2-N4-C5 177°; C2-N4-C5-C6 35°; C5-C7-C8-C9 -35° | 2.02 |
| 3 | C1-C2-N4-C5 4°; C2-N4-C5-C6 -142°; C5-C7-C8-C9 31° | 7.64 |
| 4 | C1-C2-N4-C5 177°; C2-N4-C5-C6 5°; C5-C7-C8-C9 111° | 7.77 |